**Computed isomers of C15H14Cl2 (isolated molecules, 298.15 K, machine-learned potential, ±3 kJ/mol)**

isomer: ΔH relative to the lowest isomer listed (kJ/mol)
Clc1ccc(CCCc2ccc(Cl)cc2)cc1: 13
Clc1ccc(CC[C@H](Cl)c2ccccc2)cc1: 8
Cc1ccc(C[C@H](Cl)c2ccc(Cl)cc2)cc1: 0